Computed enthalpies of isomers (gas phase, 298.15 K, ±1.2 kJ/mol)

C14H14F3N:

isomer: ΔH relative to the lowest isomer listed (kJ/mol)
- CC#CCN(C)/C=C/c1ccc(C(F)(F)F)cc1: 0
- CC#CCN(C)/C=C\c1ccc(C(F)(F)F)cc1: 18

C9H14N4O2S3:

- O=S(=O)(c1nnns1)[C@@H]1CC[C@H]2SCNC[C@@H]2C1: 0
- O=S(=O)(c1nnns1)[C@@H]1CC[C@@H]2SCNC[C@H]2C1: 7
- O=S(=O)(c1nnns1)[C@@H]1CC[C@H]2SCNC[C@H]2C1: 11
- O=S(=O)(c1nnns1)[C@@H]1CC[C@@H]2SCNC[C@@H]2C1: 27

C7H13NOS:

- C1C[C@@H]2CSC[C@@H]2OCN1: 0
- C1C[C@@H]2CSC[C@H]2OCN1: 2

C6H5FO:

- Oc1ccccc1F: 0
- C=Cc1cocc1F: 147

C8H14O2:

- C#CCC[C@@H](O)[C@H](O)CC: 0
- C#CCC[C@@H](O)[C@@H](O)CC: 3

C14H27N3O2:

- O/N=C/N(C1CCCCC1)[C@@H](O)[C@@H]1CCCNCC1: 0
- O/N=C/N(C1CCCCC1)[C@@H](O)[C@H]1CCCNCC1: 5
- O/N=C\N(C1CCCCC1)[C@@H](O)[C@H]1CCCNCC1: 24
- O/N=C\N(C1CCCCC1)[C@@H](O)[C@@H]1CCCNCC1: 29

C15H27NO4S:

- O=S(=O)(N[C@@H]1COC[C@H]2OCCCC[C@H]12)C1CCCCC1: 0
- O=S(=O)(N[C@@H]1COC[C@@H]2OCCCC[C@H]21)C1CCCCC1: 1
- O=S(=O)(N[C@@H]1COC[C@@H]2OCCCC[C@@H]21)C1CCCCC1: 15
- O=S(=O)(N[C@@H]1COC[C@H]2OCCCC[C@@H]12)C1CCCCC1: 18

C13H14ClN3O3:

- COc1cc2nc(/C=N/O)ccc2cc1[C@@H](N)[C@H](O)Cl: 0
- COc1cc2nc(/C=N\O)ccc2cc1[C@@H](N)[C@@H](O)Cl: 12
- COc1cc2nc(/C=N\O)ccc2cc1[C@@H](N)[C@H](O)Cl: 13
- COc1cc2nc(/C=N/O)ccc2cc1[C@@H](N)[C@@H](O)Cl: 15